# Computed reaction enthalpies from bond strengths (isolated molecules, 298.15 K, bond dissociation enthalpies in kcal/mol, ±0.4 kcal/mol)

C=C(C)C(C)=NC + hydrogen, [H][H] → methane, C + C=CC(C)=NC
Broken: C-C in C=C(C)C(C)=NC 94.3, H-H in hydrogen, [H][H] 104.1
Formed: C-H in methane, C 104.7, C-H in C=CC(C)=NC 103.1
ΔH = 198.4 - 207.8 = -9.4 kcal/mol